**Computed reaction enthalpies from bond strengths (gas phase, 298.15 K, bond dissociation enthalpies in kJ/mol, from a machine-learned potential, ±2 kJ/mol)**

CCc1occc1F + N (ammonia) -> CCc1occc1N + F (hydrogen fluoride): ΔH -33.6 kJ/mol
  broken: C-F in CCc1occc1F 533.2, N-H in N (ammonia) 448.6
  formed: C-N in CCc1occc1N 445.1, F-H in F (hydrogen fluoride) 570.3